# Computed enthalpies of isomers of C8H14O2S (isolated molecules, 298.15 K, ±0.2 kcal/mol)

isomer	ΔH relative to the lowest isomer listed (kcal/mol)
CS(=O)(=O)[C@H]1CC[C@H]1C1CC1	1.4
CS(=O)(=O)[C@H]1CC[C@@H]1C1CC1	0.0